Computed bond dissociation enthalpies (isolated molecules, 298.15 K, some bonds left out, ±0.4 kcal/mol):

COC(=O)C(=O)Cl:

bond: radicals formed | bond dissociation enthalpy (kcal/mol)
C-H: [CH2]OC(=O)C(=O)Cl + hydrogen atom ([H]) | 100.2
C-O: methoxy radical (C[O]) + O=[C]C(=O)Cl | 96.3
C-Cl: COC(=O)[C]=O + chlorine atom ([Cl]) | 79.7
C-C: CO[C]=O + O=[C]Cl | 77.0

COCC(=O)C=O:

C-H: [CH2]OCC(=O)C=O + hydrogen atom ([H]) | 97.5
C-H: COCC(=O)[C]=O + hydrogen atom ([H]) | 86.5
C-O: methyl radical ([CH3]) + [O]CC(=O)C=O | 85.2
C-H: CO[CH]C(=O)C=O + hydrogen atom ([H]) | 81.1
C-C: [CH2]OC + O=[C]C=O | 77.0
C-O: methoxy radical (C[O]) + [CH2]C(=O)C=O | 75.2
C-C: COC[C]=O + formyl radical ([CH]=O) | 70.8